Conformers, calculated (gas phase, atoms numbered as in the SMILES, hydrogens last, from a machine-learned potential, ±0.1 kcal/mol)

C#C[C@H]1C[C@@H](/N=C\c2cnc3cnoc3n2)CCS1:

conformer	shape	energy above the lowest (kcal/mol)
1	C4-C5-N6-C7 -146°; N6-C7-C8-C9 163°; C2 on C3 equatorial; N6 on C5 equatorial	0.00
2	C4-C5-N6-C7 -114°; N6-C7-C8-C9 49°; C2 on C3 equatorial; N6 on C5 equatorial	1.15
3	C4-C5-N6-C7 -127°; N6-C7-C8-C9 -46°; C2 on C3 equatorial; N6 on C5 equatorial	1.23
4	C4-C5-N6-C7 -84°; N6-C7-C8-C9 -171°; C2 on C3 axial; N6 on C5 axial	1.95
5	C4-C5-N6-C7 -145°; N6-C7-C8-C9 164°; C2 on C3 axial; N6 on C5 axial	3.30

COC(=O)[C@H]1CCN[C@H]1N[C@H]1CCCC[C@H]1S(=O)(=O)CN:

conformer	shape	energy above the lowest (kcal/mol)
1	C1-O2-C3-O4 -3°; O2-C3-C5-C6 134°; N8-C9-N10-C11 -70°; C9-N10-C11-C12 152°; C15-C16-S17-O18 83°; N10 on C11 equatorial; S17 on C16 axial	0.00
2	C1-O2-C3-O4 2°; O2-C3-C5-C6 149°; N8-C9-N10-C11 -88°; C9-N10-C11-C12 62°; C15-C16-S17-O18 -54°; N10 on C11 equatorial; S17 on C16 axial	2.16
3	C1-O2-C3-O4 3°; O2-C3-C5-C6 -64°; N8-C9-N10-C11 -70°; C9-N10-C11-C12 -46°; C15-C16-S17-O18 171°; N10 on C11 axial; S17 on C16 equatorial	4.30
4	C1-O2-C3-O4 1°; O2-C3-C5-C6 -34°; N8-C9-N10-C11 -156°; C9-N10-C11-C12 79°; C15-C16-S17-O18 -64°; N10 on C11 equatorial; S17 on C16 axial	4.44

COC(=O)[C@H]1CCN[C@@H]1N[C@H]1CCCC[C@@H]1S(=O)(=O)CN:

conformer	shape	energy above the lowest (kcal/mol)
1	C1-O2-C3-O4 -1°; O2-C3-C5-C6 144°; N8-C9-N10-C11 48°; C9-N10-C11-C12 53°; C15-C16-S17-O18 27°; N10 on C11 equatorial; S17 on C16 equatorial; hydrogen bond N10-H···O19 2.17 Å	0.00
2	C1-O2-C3-O4 0°; O2-C3-C5-C6 -49°; N8-C9-N10-C11 45°; C9-N10-C11-C12 72°; C15-C16-S17-O18 -61°; N10 on C11 equatorial; S17 on C16 equatorial; hydrogen bond N10-H···O19 2.04 Å	1.00
3	C1-O2-C3-O4 -2°; O2-C3-C5-C6 149°; N8-C9-N10-C11 174°; C9-N10-C11-C12 119°; C15-C16-S17-O18 -70°; N10 on C11 equatorial; S17 on C16 equatorial; hydrogen bond N10-H···O19 2.26 Å	2.27
4	C1-O2-C3-O4 4°; O2-C3-C5-C6 -31°; N8-C9-N10-C11 73°; C9-N10-C11-C12 -78°; C15-C16-S17-O18 -74°; N10 on C11 equatorial; S17 on C16 equatorial	2.50
5	C1-O2-C3-O4 -1°; O2-C3-C5-C6 175°; N8-C9-N10-C11 97°; C9-N10-C11-C12 175°; C15-C16-S17-O18 49°	6.98

C#C[C@H](C)OC[P@](C)c1ccc(N(C)c2ncncc2Cl)cc1:

conformer	shape	energy above the lowest (kcal/mol)
1	C2-C3-O5-C6 -68°; C3-O5-C6-P7 169°; O5-C6-P7-C8 42°; C6-P7-C9-C10 -118°; C11-C12-N13-C14 -70°	0.00
2	C2-C3-O5-C6 -67°; C3-O5-C6-P7 171°; O5-C6-P7-C8 47°; C6-P7-C9-C10 97°; C11-C12-N13-C14 -108°	0.66
3	C2-C3-O5-C6 -67°; C3-O5-C6-P7 -79°; O5-C6-P7-C8 -75°; C6-P7-C9-C10 -122°; C11-C12-N13-C14 -111°	1.60
4	C2-C3-O5-C6 -65°; C3-O5-C6-P7 -178°; O5-C6-P7-C8 -71°; C6-P7-C9-C10 -82°; C11-C12-N13-C14 -108°	1.68
5	C2-C3-O5-C6 63°; C3-O5-C6-P7 -167°; O5-C6-P7-C8 48°; C6-P7-C9-C10 -118°; C11-C12-N13-C14 67°	2.00

C#C[C@H](C)OC[P@@](C)c1ccc(N(C)c2ncncc2Cl)cc1:

conformer	shape	energy above the lowest (kcal/mol)
1	C2-C3-O5-C6 -65°; C3-O5-C6-P7 -179°; O5-C6-P7-C8 -47°; C6-P7-C9-C10 -59°; C11-C12-N13-C14 70°	0.00
2	C2-C3-O5-C6 -65°; C3-O5-C6-P7 -171°; O5-C6-P7-C8 -50°; C6-P7-C9-C10 -81°; C11-C12-N13-C14 69°	0.11
3	C2-C3-O5-C6 -64°; C3-O5-C6-P7 168°; O5-C6-P7-C8 -174°; C6-P7-C9-C10 -76°; C11-C12-N13-C14 -69°	0.54
4	C2-C3-O5-C6 -66°; C3-O5-C6-P7 -73°; O5-C6-P7-C8 178°; C6-P7-C9-C10 28°; C11-C12-N13-C14 -109°	1.19
5	C2-C3-O5-C6 -66°; C3-O5-C6-P7 178°; O5-C6-P7-C8 72°; C6-P7-C9-C10 73°; C11-C12-N13-C14 -108°	1.55

CC(=O)NC[Si](C)(C)C1CCCCC1:

conformer	shape	energy above the lowest (kcal/mol)
1	C1-C2-N4-C5 -177°; C2-N4-C5-Si6 96°; N4-C5-Si6-C7 176°; C5-Si6-C9-C10 56°; Si6 on C9 equatorial	0.00
2	C1-C2-N4-C5 -177°; C2-N4-C5-Si6 94°; N4-C5-Si6-C7 -58°; C5-Si6-C9-C10 -67°; Si6 on C9 equatorial	0.23
3	C1-C2-N4-C5 8°; C2-N4-C5-Si6 -170°; N4-C5-Si6-C7 -53°; C5-Si6-C9-C10 178°; Si6 on C9 equatorial	2.61
4	C1-C2-N4-C5 -9°; C2-N4-C5-Si6 166°; N4-C5-Si6-C7 -69°; C5-Si6-C9-C10 -71°; Si6 on C9 equatorial	2.64
5	C1-C2-N4-C5 178°; C2-N4-C5-Si6 -101°; N4-C5-Si6-C7 -51°; C5-Si6-C9-C10 53°	4.81